Computed conformers (gas phase, atoms numbered as in the SMILES, hydrogens last, ±0.4 kJ/mol)

C=C[C@H](C[C@@H](C=C)C1CC1)C(F)F

conformer: shape | ΔE (kJ/mol)
- 1: C1-C2-C3-C4 -120°; C2-C3-C4-C5 69°; C3-C4-C5-C6 70°; C4-C5-C6-C7 11°; C4-C5-C8-C9 81° | 0.00
- 2: C1-C2-C3-C4 -120°; C2-C3-C4-C5 65°; C3-C4-C5-C6 62°; C4-C5-C6-C7 -126°; C4-C5-C8-C9 -161° | 3.30
- 3: C1-C2-C3-C4 -116°; C2-C3-C4-C5 66°; C3-C4-C5-C6 69°; C4-C5-C6-C7 13°; C4-C5-C8-C9 151° | 3.60
- 4: C1-C2-C3-C4 9°; C2-C3-C4-C5 73°; C3-C4-C5-C6 65°; C4-C5-C6-C7 -119°; C4-C5-C8-C9 -83° | 8.38
- 5: C1-C2-C3-C4 -115°; C2-C3-C4-C5 161°; C3-C4-C5-C6 71°; C4-C5-C6-C7 -128°; C4-C5-C8-C9 84° | 8.92

C=C[C@@H](C[C@@H](C=C)C(F)F)C1CC1

- 1: C1-C2-C3-C4 118°; C2-C3-C4-C5 -174°; C3-C4-C5-C6 69°; C4-C5-C6-C7 -129°; C4-C5-C8-F9 60° | 0.00
- 2: C1-C2-C3-C4 123°; C2-C3-C4-C5 -56°; C3-C4-C5-C6 -180°; C4-C5-C6-C7 -113°; C4-C5-C8-F9 -177° | 2.89
- 3: C1-C2-C3-C4 -123°; C2-C3-C4-C5 -168°; C3-C4-C5-C6 66°; C4-C5-C6-C7 -130°; C4-C5-C8-F9 59° | 3.05
- 4: C1-C2-C3-C4 -2°; C2-C3-C4-C5 -172°; C3-C4-C5-C6 68°; C4-C5-C6-C7 -130°; C4-C5-C8-F9 177° | 3.66
- 5: C1-C2-C3-C4 -129°; C2-C3-C4-C5 56°; C3-C4-C5-C6 72°; C4-C5-C6-C7 -133°; C4-C5-C8-F9 59° | 5.45

S=C(S)CCl

- 1: S1-C2-S3-H6 3°; S1-C2-C4-Cl5 157° | 0.00
- 2: S1-C2-S3-H6 175°; S1-C2-C4-Cl5 -139° | 1.29

CC(=O)c1ccc2cccc(S(C)(=O)=O)c2c1

- 1: C1-C2-C4-C5 -177°; C10-C11-S12-C13 -106° | 0.00
- 2: C1-C2-C4-C5 -11°; C10-C11-S12-C13 -110° | 6.72
- 3: C1-C2-C4-C5 -180°; C10-C11-S12-C13 0° | 12.03

COc1cccc(C(=O)COC(C)=O)c1

- 1: C1-O2-C3-C4 -180°; C6-C7-C8-O9 -177°; C7-C8-C10-O11 -179°; C8-C10-O11-C12 -75°; C10-O11-C12-C13 173° | 0.00
- 2: C1-O2-C3-C4 -1°; C6-C7-C8-O9 3°; C7-C8-C10-O11 -179°; C8-C10-O11-C12 -75°; C10-O11-C12-C13 172° | 3.67
- 3: C1-O2-C3-C4 -179°; C6-C7-C8-O9 0°; C7-C8-C10-O11 179°; C8-C10-O11-C12 75°; C10-O11-C12-C13 -172° | 4.28
- 4: C1-O2-C3-C4 -1°; C6-C7-C8-O9 178°; C7-C8-C10-O11 179°; C8-C10-O11-C12 75°; C10-O11-C12-C13 -172° | 4.30
- 5: C1-O2-C3-C4 180°; C6-C7-C8-O9 180°; C7-C8-C10-O11 180°; C8-C10-O11-C12 -180°; C10-O11-C12-C13 -179° | 8.34

FC(F)(F)c1cnncc1OCc1nccc2[nH]ncc12

- 1: F1-C2-C5-C6 -1°; C9-C10-O11-C12 1°; C10-O11-C12-C13 70°; O11-C12-C13-N14 -140° | 0.00
- 2: F1-C2-C5-C6 1°; C9-C10-O11-C12 -2°; C10-O11-C12-C13 -179°; O11-C12-C13-N14 140° | 7.36